Bonds broken and formed (computed, gas phase, 298.15 K, bond dissociation enthalpies in kJ/mol, ±2 kJ/mol):

CC(=O)OC1CCC(C(C)C)CC1 + hydrogen, [H][H] → propane, CCC + acetoxycyclohexane, CC(=O)OC1CCCCC1; broken C-C in CC(=O)OC1CCC(C(C)C)CC1 359, H-H in hydrogen, [H][H] 435; formed C-H in propane, CCC 412, C-H in acetoxycyclohexane, CC(=O)OC1CCCCC1 416; ΔH 794 - 828 = -34 kJ/mol